## Computed conformers (isolated molecules, atoms numbered as in the SMILES, hydrogens last, from a machine-learned potential, ±0.1 kcal/mol)

### CCOCS(=O)(=O)c1nn[nH]c1N(C)c1cc(C(F)F)nnn1

conformer,shape,energy above the lowest (kcal/mol)
1,C1-C2-O3-C4 -180°; C2-O3-C4-S5 87°; O3-C4-S5-O6 -38°; C4-S5-C8-N9 -6°; N11-C12-N13-C14 -163°; hydrogen bond N11-H···N23 2.02 Å,0.00
2,C1-C2-O3-C4 -176°; C2-O3-C4-S5 -90°; O3-C4-S5-O6 -68°; C4-S5-C8-N9 15°; N11-C12-N13-C14 157°; hydrogen bond N11-H···N23 2.05 Å,0.26
3,C1-C2-O3-C4 -178°; C2-O3-C4-S5 170°; O3-C4-S5-O6 54°; C4-S5-C8-N9 -75°; N11-C12-N13-C14 142°; hydrogen bond N11-H···N23 2.09 Å,0.28
4,C1-C2-O3-C4 76°; C2-O3-C4-S5 -116°; O3-C4-S5-O6 52°; C4-S5-C8-N9 -60°; N11-C12-N13-C14 -106°,0.43
5,C1-C2-O3-C4 74°; C2-O3-C4-S5 -113°; O3-C4-S5-O6 49°; C4-S5-C8-N9 -28°; N11-C12-N13-C14 -149°; hydrogen bond N11-H···N23 2.10 Å,0.73

### O=C1N[C@H](CCO)[C@@H]1C1CC1

conformer,shape,energy above the lowest (kcal/mol)
1,N3-C4-C5-C6 72°; C4-C5-C6-O7 -61°; C5-C6-O7-H18 -68°; C4-C8-C9-C10 -77°,0.00
2,N3-C4-C5-C6 77°; C4-C5-C6-O7 -60°; C5-C6-O7-H18 -179°; C4-C8-C9-C10 161°,0.45
3,N3-C4-C5-C6 73°; C4-C5-C6-O7 -61°; C5-C6-O7-H18 -69°; C4-C8-C9-C10 160°,0.94
4,N3-C4-C5-C6 177°; C4-C5-C6-O7 -64°; C5-C6-O7-H18 179°; C4-C8-C9-C10 -75°,1.02
5,N3-C4-C5-C6 166°; C4-C5-C6-O7 60°; C5-C6-O7-H18 -177°; C4-C8-C9-C10 -76°,1.21

### C=C[C@H](C[C@@H](C=C)[C@@H]1CO1)NC(C)=O

conformer,shape,energy above the lowest (kcal/mol)
1,C1-C2-C3-C4 -105°; C2-C3-C4-C5 -51°; C3-C4-C5-C6 178°; C4-C5-C6-C7 -118°; C4-C5-C8-C9 153°; hydrogen bond N11-H···O10 2.14 Å,0.00
2,C1-C2-C3-C4 -112°; C2-C3-C4-C5 -176°; C3-C4-C5-C6 -176°; C4-C5-C6-C7 -117°; C4-C5-C8-C9 150°,0.35
3,C1-C2-C3-C4 13°; C2-C3-C4-C5 68°; C3-C4-C5-C6 71°; C4-C5-C6-C7 8°; C4-C5-C8-C9 -94°,1.95
4,C1-C2-C3-C4 -115°; C2-C3-C4-C5 172°; C3-C4-C5-C6 172°; C4-C5-C6-C7 -120°; C4-C5-C8-C9 148°,2.30
5,C1-C2-C3-C4 -115°; C2-C3-C4-C5 173°; C3-C4-C5-C6 171°; C4-C5-C6-C7 7°; C4-C5-C8-C9 149°,2.45

### C=C[C@@H](C[C@@H](C=C)NC(C)=O)[C@H]1CO1

conformer,shape,energy above the lowest (kcal/mol)
1,C1-C2-C3-C4 119°; C2-C3-C4-C5 -179°; C3-C4-C5-C6 72°; C4-C5-C6-C7 -111°; C4-C5-N8-C9 75°,0.00
2,C1-C2-C3-C4 -5°; C2-C3-C4-C5 -175°; C3-C4-C5-C6 70°; C4-C5-C6-C7 -111°; C4-C5-N8-C9 77°,0.39
3,C1-C2-C3-C4 -6°; C2-C3-C4-C5 -177°; C3-C4-C5-C6 159°; C4-C5-C6-C7 -114°; C4-C5-N8-C9 -62°; hydrogen bond N8-H···O14 2.19 Å,0.77
4,C1-C2-C3-C4 121°; C2-C3-C4-C5 -56°; C3-C4-C5-C6 -179°; C4-C5-C6-C7 -114°; C4-C5-N8-C9 -64°,1.79
5,C1-C2-C3-C4 -138°; C2-C3-C4-C5 55°; C3-C4-C5-C6 75°; C4-C5-C6-C7 -133°; C4-C5-N8-C9 77°,1.89

### c1ncc2c(n1)CN(CCCc1nnon1)CS2

conformer,shape,energy above the lowest (kcal/mol)
1,C7-N8-C9-C10 -78°; N8-C9-C10-C11 -66°; C9-C10-C11-C12 63°; C10-C11-C12-N13 55°,0.00
2,C7-N8-C9-C10 -173°; N8-C9-C10-C11 55°; C9-C10-C11-C12 176°; C10-C11-C12-N13 -69°,0.83
3,C7-N8-C9-C10 -156°; N8-C9-C10-C11 60°; C9-C10-C11-C12 65°; C10-C11-C12-N13 71°,0.85
4,C7-N8-C9-C10 -173°; N8-C9-C10-C11 175°; C9-C10-C11-C12 65°; C10-C11-C12-N13 -88°,1.94
5,C7-N8-C9-C10 -72°; N8-C9-C10-C11 -175°; C9-C10-C11-C12 -177°; C10-C11-C12-N13 65°,1.97

### C1=C[C@H](C2CCC2)CO1

conformer,shape,energy above the lowest (kcal/mol)
1,C2-C3-C4-C5 175°,0.00
2,C2-C3-C4-C5 -65°,0.28
3,C2-C3-C4-C5 54°,0.36
4,C2-C3-C4-C5 52°,1.00